## Isomers (calculated, gas phase, 298.15 K)

### C8H11NO (±0.2 kcal/mol)

isomer: enthalpy above the lowest of these (kcal/mol)
- CC#C/N=C/C=C/COC: 0.0
- CC#C/N=C\C=C\COC: 0.7
- CC#C/N=C/C=C\COC: 2.4
- CC#C/N=C\C=C/COC: 3.3

### C14H17ClN2O2S (±0.3 kcal/mol)

- Cc1cc(S[C@H]2CCCC[C@]3([N+](=O)[O-])C[C@H]23)cnc1Cl: 0.0
- Cc1cc(S[C@H]2CCCC[C@@]3([N+](=O)[O-])C[C@@H]23)cnc1Cl: 1.6
- Cc1cc(S[C@H]2CCCC[C@@]3([N+](=O)[O-])C[C@H]23)cnc1Cl: 13.2
- Cc1cc(S[C@H]2CCCC[C@]3([N+](=O)[O-])C[C@@H]23)cnc1Cl: 18.5

### C8H11F3O3 (±0.2 kcal/mol)

- CC(=O)O[C@H]1CCC[C@@H](C(F)(F)F)O1: 0.0
- CC(=O)O[C@H]1CCC[C@H](C(F)(F)F)O1: 2.3

### C10H10N4O4S (±0.3 kcal/mol)

- CO/C=C(/[C@H](O)c1nnco1)[C@@H]1CSc2nonc21: 0.0
- CO/C=C(/[C@H](O)c1nnco1)[C@H]1CSc2nonc21: 1.3
- CO/C=C(\[C@H](O)c1nnco1)[C@@H]1CSc2nonc21: 2.1
- CO/C=C(/[C@@H]1CSc2nonc21)[C@@H](O)c1nnco1: 3.2

### C5H4F3NO2S (±0.5 kcal/mol)

- N#CCSC(=O)COC(F)(F)F: 0.0
- N#CCC(=S)OCOC(F)(F)F: 9.3

### C11H12O2S (±0.2 kcal/mol)

- CS/C(O)=C/C(=O)Cc1ccccc1: 0.0
- CS/C(O)=C\C(=O)Cc1ccccc1: 12.9